**Reaction energies, calculated (isolated molecules, 298.15 K, ±3 kJ/mol)**

reaction	reaction enthalpy (kJ/mol)
Nc1ccc(-c2ccc([SiH3])[nH]2)cc1 + ClCl ⇌ Nc1ccc(-c2ccc([SiH3])[nH]2)c(Cl)c1 + Cl	-120
Nc1ccc(-c2ccc([SiH3])[nH]2)cc1 + O[N+](=O)[O-] ⇌ Nc1ccc(-c2ccc([SiH3])[nH]2)cc1[N+](=O)[O-] + O	-135
Nc1ccc(-c2ccc([SiH3])[nH]2)cc1 + O[N+](=O)[O-] ⇌ Nc1ccc(-c2cc([N+](=O)[O-])c([SiH3])[nH]2)cc1 + O	-143
Nc1ccc(-c2ccc([SiH3])[nH]2)cc1 + ClCl ⇌ Nc1ccc(-c2cc(Cl)c([SiH3])[nH]2)cc1 + Cl	-120
Nc1ccc(-c2ccccc2)[nH]1 + ClCl ⇌ Nc1[nH]c(-c2ccccc2)cc1Cl + Cl	-118
Nc1ccc(-c2ccccc2)[nH]1 + O[N+](=O)[O-] ⇌ Nc1ccc(-c2cccc([N+](=O)[O-])c2)[nH]1 + O	-131
Nc1ccc(-c2ccccc2)[nH]1 + ClCl ⇌ Nc1ccc(-c2ccc(Cl)cc2)[nH]1 + Cl	-122
Nc1ccc(-c2ccccc2)[nH]1 + O[N+](=O)[O-] ⇌ Nc1ccc(-c2ccccc2[N+](=O)[O-])[nH]1 + O	-114
Nc1ccc(Br)[nH]1 + ClCl ⇌ Nc1[nH]c(Br)cc1Cl + Cl	-117
Nc1ccc(Br)[nH]1 + Cl ⇌ Nc1ccc(Cl)[nH]1 + Br	5
Nc1ccc(Br)[nH]1 + O[N+](=O)[O-] ⇌ Nc1cc([N+](=O)[O-])c(Br)[nH]1 + O	-118
Nc1ccc(Br)[nH]1 + O[N+](=O)[O-] ⇌ Nc1[nH]c(Br)cc1[N+](=O)[O-] + O	-145
Nc1ccc(Br)[nH]1 + ClCl ⇌ Nc1cc(Cl)c(Br)[nH]1 + Cl	-112
Nc1ccc(C(F)(F)F)[nH]1 + O[N+](=O)[O-] ⇌ Nc1cc([N+](=O)[O-])c(C(F)(F)F)[nH]1 + O	-112
Nc1ccc(C(F)(F)F)[nH]1 + ClCl ⇌ Nc1[nH]c(C(F)(F)F)cc1Cl + Cl	-115
Nc1ccc(C(F)(F)F)[nH]1 + C ⇌ Cc1ccc(N)[nH]1 + FC(F)F	20
Nc1ccc(C(F)(F)F)[nH]1 + O[N+](=O)[O-] ⇌ Nc1[nH]c(C(F)(F)F)cc1[N+](=O)[O-] + O	-142
Nc1ccc(C(F)(F)F)[nH]1 + ClCl ⇌ Nc1cc(Cl)c(C(F)(F)F)[nH]1 + Cl	-109
Nc1ccc(O)[nH]1 + O[N+](=O)[O-] ⇌ Nc1[nH]c(O)cc1[N+](=O)[O-] + O	-151
Nc1ccc(O)[nH]1 + O[N+](=O)[O-] ⇌ Nc1cc([N+](=O)[O-])c(O)[nH]1 + O	-164
Nc1ccc(O)[nH]1 + ClCl ⇌ Nc1[nH]c(O)cc1Cl + Cl	-119
Nc1ccc(O)[nH]1 + ClCl ⇌ Nc1cc(Cl)c(O)[nH]1 + Cl	-119
O=C(O)Cc1ccc([N+](=O)[O-])[nH]1 + O[N+](=O)[O-] ⇌ O=C(O)Cc1cc([N+](=O)[O-])c([N+](=O)[O-])[nH]1 + O	-81
O=C(O)Cc1ccc([N+](=O)[O-])[nH]1 + ClCl ⇌ O=C(O)Cc1[nH]c([N+](=O)[O-])cc1Cl + Cl	-113
O=C(O)Cc1ccc([N+](=O)[O-])[nH]1 + CN ⇌ CNC(=O)Cc1ccc([N+](=O)[O-])[nH]1 + O	-35
O=C(O)Cc1ccc([N+](=O)[O-])[nH]1 + ClCl ⇌ O=C(O)C(Cl)c1ccc([N+](=O)[O-])[nH]1 + Cl	-99
O=C(O)Cc1ccc([N+](=O)[O-])[nH]1 + CO ⇌ COC(=O)Cc1ccc([N+](=O)[O-])[nH]1 + O	-23
O=C(O)Cc1ccc([N+](=O)[O-])[nH]1 + C ⇌ CCc1ccc([N+](=O)[O-])[nH]1 + O=CO	39
O=C(O)Cc1ccc([N+](=O)[O-])[nH]1 + ClCl ⇌ O=C(O)Cc1cc(Cl)c([N+](=O)[O-])[nH]1 + Cl	-99
O=C(O)Cc1ccc([N+](=O)[O-])[nH]1 ⇌ Cc1ccc([N+](=O)[O-])[nH]1 + O=C=O	-32
O=C(O)c1ccc(Br)[nH]1 + ClCl ⇌ O=C(O)c1[nH]c(Br)cc1Cl + Cl	-104
O=C(O)c1ccc(Br)[nH]1 + ClCl ⇌ O=C(O)c1cc(Cl)c(Br)[nH]1 + Cl	-103
O=C(O)c1ccc(Br)[nH]1 + CO ⇌ COC(=O)c1ccc(Br)[nH]1 + O	-21
O=C(O)c1ccc(Br)[nH]1 + Cl ⇌ O=C(O)c1ccc(Cl)[nH]1 + Br	5
O=C(O)c1ccc(Br)[nH]1 + O[N+](=O)[O-] ⇌ O=C(O)c1[nH]c(Br)cc1[N+](=O)[O-] + O	-112
O=C(O)c1ccc(Br)[nH]1 ⇌ Brc1ccc[nH]1 + O=C=O	-3
O=C(O)c1ccc(Br)[nH]1 + O[N+](=O)[O-] ⇌ O=C(O)c1cc([N+](=O)[O-])c(Br)[nH]1 + O	-108
O=C(O)c1ccc(Br)[nH]1 + CN ⇌ CNC(=O)c1ccc(Br)[nH]1 + O	-29
O=C(O)c1ccc(C(F)(F)F)[nH]1 ⇌ FC(F)(F)c1ccc[nH]1 + O=C=O	-9
O=C(O)c1ccc(C(F)(F)F)[nH]1 + CO ⇌ COC(=O)c1ccc(C(F)(F)F)[nH]1 + O	-21
O=C(O)c1ccc(C(F)(F)F)[nH]1 + CN ⇌ CNC(=O)c1ccc(C(F)(F)F)[nH]1 + O	-31
O=C(O)c1ccc(C(F)(F)F)[nH]1 + C ⇌ Cc1ccc(C(F)(F)F)[nH]1 + O=CO	45
O=C(O)c1ccc(C(F)(F)F)[nH]1 + ClCl ⇌ O=C(O)c1[nH]c(C(F)(F)F)cc1Cl + Cl	-103
O=C(O)c1ccc(C(F)(F)F)[nH]1 + O[N+](=O)[O-] ⇌ O=C(O)c1cc([N+](=O)[O-])c(C(F)(F)F)[nH]1 + O	-102
O=C(O)c1ccc(C(F)(F)F)[nH]1 + ClCl ⇌ O=C(O)c1cc(Cl)c(C(F)(F)F)[nH]1 + Cl	-105
O=C(O)c1ccc(C(F)(F)F)[nH]1 + C ⇌ Cc1ccc(C(=O)O)[nH]1 + FC(F)F	7